Conformers of CC(=O)CCN(C)C(=O)CN, computed (gas phase, atoms numbered as in the SMILES, hydrogens last, from a machine-learned potential, ±0.004 eV)

conformer: shape, energy above the lowest (eV)
- 1: C1-C2-C4-C5 168°; C2-C4-C5-N6 -68°; C4-C5-N6-C7 116°; C5-N6-C8-O9 6°; N6-C8-C10-N11 179°, 0.000
- 2: C1-C2-C4-C5 -89°; C2-C4-C5-N6 -52°; C4-C5-N6-C7 -69°; C5-N6-C8-O9 10°; N6-C8-C10-N11 177°, 0.001
- 3: C1-C2-C4-C5 168°; C2-C4-C5-N6 -68°; C4-C5-N6-C7 114°; C5-N6-C8-O9 7°; N6-C8-C10-N11 171°; hydrogen bond N11-H···O9 2.09 Å, 0.031
- 4: C1-C2-C4-C5 -171°; C2-C4-C5-N6 -177°; C4-C5-N6-C7 96°; C5-N6-C8-O9 -1°; N6-C8-C10-N11 177°, 0.078